**Electron affinities of radicals, computed (isolated molecules, 298.15 K, machine-learned potential, ±0.02 eV)**

| radical | anion | electron affinity (eV) |
| --- | --- | --- |
| CS(=O)[CH]C(O)(O)C1CO1 | CS(=O)[CH-]C(O)(O)C1CO1 | 2.157 |
| [CH2]S(=O)CC(O)(O)C1CO1 | [CH2-]S(=O)CC(O)(O)C1CO1 | 2.384 |
| [CH2]S(=O)C(O)(O)CC(F)F | [CH2-]S(=O)C(O)(O)CC(F)F | 2.417 |
| CS(=O)(=O)[CH]C(O)(O)c1ccccc1 | CS(=O)(=O)[CH-]C(O)(O)c1ccccc1 | 2.697 |
| [CH2]S(=O)(=O)CC(O)(O)c1ccccc1 | [CH2-]S(=O)(=O)CC(O)(O)c1ccccc1 | 2.884 |
| CS(=O)CC([O])(O)C1CO1 | CS(=O)CC([O-])(O)C1CO1 | 3.280 |
| CS(=O)(=O)CC([O])(O)c1ccccc1 | CS(=O)(=O)CC([O-])(O)c1ccccc1 | 3.401 |